Bond dissociation enthalpies (calculated, gas phase, 298.15 K, some bonds left out, ±0.4 kcal/mol):

C#CCC(O)CBr

bond: radicals formed; bond dissociation enthalpy (kcal/mol)
- C-H: [C]#CCC(O)CBr + hydrogen atom ([H]); 133.4
- C-C: [C]#C + [CH2]C(O)CBr; 126.1
- O-H: C#CCC([O])CBr + hydrogen atom ([H]); 109.1
- C-H: C#CCC(O)[CH]Br + hydrogen atom ([H]); 101.0
- C-O: C#CC[CH]CBr + hydroxyl radical ([OH]); 94.4
- C-H: C#CC[C](O)CBr + hydrogen atom ([H]); 90.7
- C-H: C#C[CH]C(O)CBr + hydrogen atom ([H]); 90.3
- C-C: C#CC[CH]O + [CH2]Br; 88.1
- C-C: C#C[CH2] + O[CH]CBr; 73.0
- C-Br: C#CCC([CH2])O + bromine atom ([Br]); 72.2

C#CCC(O)CC

- C-H: [C]#CCC(O)CC + hydrogen atom ([H]); 133.1
- C-C: [C]#C + [CH2]C(O)CC; 127.0
- O-H: C#CCC([O])CC + hydrogen atom ([H]); 107.2
- C-H: C#CCC(O)C[CH2] + hydrogen atom ([H]); 101.4
- C-H: C#CCC(O)[CH]C + hydrogen atom ([H]); 100.0
- C-O: C#CC[CH]CC + hydroxyl radical ([OH]); 97.8
- C-H: C#CC[C](O)CC + hydrogen atom ([H]); 95.0
- C-C: C#CCC([CH2])O + methyl radical ([CH3]); 90.9
- C-H: C#C[CH]C(O)CC + hydrogen atom ([H]); 90.9
- C-C: C#CC[CH]O + ethyl radical ([CH2]C); 87.3
- C-C: C#C[CH2] + CC[CH]O; 77.4

C#CCC(O)CC(N)=O

- C-H: [C]#CCC(O)CC(N)=O + hydrogen atom ([H]); 133.1
- C-C: [C]#C + [CH2]C(O)CC(N)=O; 127.1
- N-H: C#CCC(O)CC([NH])=O + hydrogen atom ([H]); 113.5
- O-H: C#CCC([O])CC(N)=O + hydrogen atom ([H]); 109.9
- C-N: C#CCC(O)C[C]=O + amino radical ([NH2]); 101.0
- C-O: C#CC[CH]CC(N)=O + hydroxyl radical ([OH]); 99.7
- C-H: C#CCC(O)[CH]C(N)=O + hydrogen atom ([H]); 97.2
- C-H: C#CC[C](O)CC(N)=O + hydrogen atom ([H]); 94.0
- C-C: C#CCC([CH2])O + N[C]=O; 91.1
- C-H: C#C[CH]C(O)CC(N)=O + hydrogen atom ([H]); 90.7
- C-C: C#CC[CH]O + [CH2]C(N)=O; 87.3
- C-C: C#C[CH2] + NC(=O)C[CH]O; 76.0

C#CCC(O)CCO

- C-H: [C]#CCC(O)CCO + hydrogen atom ([H]); 133.5
- C-C: [C]#C + [CH2]C(O)CCO; 127.5
- O-H: C#CCC([O])CCO + hydrogen atom ([H]); 108.8
- O-H: C#CCC(O)CC[O] + hydrogen atom ([H]); 106.1
- C-H: C#CCC(O)[CH]CO + hydrogen atom ([H]); 101.4
- C-O: C#CC[CH]CCO + hydroxyl radical ([OH]); 98.4
- C-O: C#CCC(O)C[CH2] + hydroxyl radical ([OH]); 95.8
- C-H: C#CC[C](O)CCO + hydrogen atom ([H]); 94.3
- C-H: C#CCC(O)C[CH]O + hydrogen atom ([H]); 93.5
- C-H: C#C[CH]C(O)CCO + hydrogen atom ([H]); 91.1
- C-C: C#CC[CH]O + [CH2]CO; 89.8
- C-C: C#CCC([CH2])O + [CH2]O; 89.5
- C-C: C#C[CH2] + O[CH]CCO; 75.9

C#CCC(O)CF

- C-H: [C]#CCC(O)CF + hydrogen atom ([H]); 133.5
- C-C: [C]#C + [CH2]C(O)CF; 125.9
- C-F: C#CCC([CH2])O + fluorine atom ([F]); 113.3
- O-H: C#CCC([O])CF + hydrogen atom ([H]); 109.1
- C-H: C#CCC(O)[CH]F + hydrogen atom ([H]); 101.5
- C-O: C#CC[CH]CF + hydroxyl radical ([OH]); 98.0
- C-H: C#CC[C](O)CF + hydrogen atom ([H]); 95.7
- C-H: C#C[CH]C(O)CF + hydrogen atom ([H]); 90.3
- C-C: C#CC[CH]O + [CH2]F; 89.4
- C-C: C#C[CH2] + O[CH]CF; 76.1

C#CCC(O)CN=[N+]=[N-]

- C-H: [C]#CCC(O)CN=[N+]=[N-] + hydrogen atom ([H]); 133.3
- C-C: [C]#C + [CH2]C(O)CN=[N+]=[N-]; 126.4
- O-H: C#CCC([O])CN=[N+]=[N-] + hydrogen atom ([H]); 108.2
- C-O: C#CC[CH]CN=[N+]=[N-] + hydroxyl radical ([OH]); 98.8
- C-H: C#CC[C](O)CN=[N+]=[N-] + hydrogen atom ([H]); 94.3
- C-H: C#CCC(O)[CH]N=[N+]=[N-] + hydrogen atom ([H]); 93.1
- C-H: C#C[CH]C(O)CN=[N+]=[N-] + hydrogen atom ([H]); 90.9
- C-C: C#CC[CH]O + [CH2]N=[N+]=[N-]; 79.7
- C-C: C#C[CH2] + [N-]=[N+]=NC[CH]O; 76.7
- C-N: C#CCC([CH2])O + [N]=[N+]=[N-]; 73.5

C#CCC(O)CON=O

- C-H: [C]#CCC(O)CON=O + hydrogen atom ([H]); 133.3
- C-C: [C]#C + [CH2]C(O)CON=O; 126.1
- O-H: C#CCC([O])CON=O + hydrogen atom ([H]); 108.8
- C-O: C#CC[CH]CON=O + hydroxyl radical ([OH]); 97.8
- C-H: C#CC[C](O)CON=O + hydrogen atom ([H]); 95.4
- C-H: C#C[CH]C(O)CON=O + hydrogen atom ([H]); 90.4
- C-C: C#CC[CH]O + [CH2]ON=O; 85.4
- C-C: C#C[CH2] + O=NOC[CH]O; 76.4
- C-O: C#CCC([CH2])O + [O]N=O; 60.5
- N-O: C#CCC(O)C[O] + [N]=O; 41.1

C=CCC(O)CBr

- C-H: [CH]=CCC(O)CBr + hydrogen atom ([H]); 111.8
- C-H: C=[C]CC(O)CBr + hydrogen atom ([H]); 107.9
- O-H: C=CCC([O])CBr + hydrogen atom ([H]); 107.6
- C-C: vinyl radical ([CH]=C) + [CH2]C(O)CBr; 101.4
- C-H: C=CCC(O)[CH]Br + hydrogen atom ([H]); 100.1
- C-O: C=CC[CH]CBr + hydroxyl radical ([OH]); 93.5
- C-H: C=CC[C](O)CBr + hydrogen atom ([H]); 90.8
- C-C: C=CC[CH]O + [CH2]Br; 87.0
- C-H: C=C[CH]C(O)CBr + hydrogen atom ([H]); 86.5
- C-Br: [CH2]C(O)CC=C + bromine atom ([Br]); 72.2
- C-C: allyl radical ([CH2]C=C) + O[CH]CBr; 69.3